## Bond dissociation enthalpy by substituent, computed (isolated molecules, 298.15 K, ±0.02 eV)

substituent: molecule | product | bond dissociation enthalpy (eV)
acetyl: CC(=O)C1CCCCC1 (acetylcyclohexane) | CC(=O)C1[CH]CCCC1 + [H] | 4.289
hydroperoxy: OOC1CCCCC1 | OOC1[CH]CCCC1 + [H] | 4.347
nitrooxy: O=[N+]([O-])OC1CCCCC1 | O=[N+]([O-])OC1[CH]CCCC1 + [H] | 4.324
formyl: O=CC1CCCCC1 (formylcyclohexane) | O=CC1[CH]CCCC1 + [H] | 4.312
fluoro: FC1CCCCC1 (fluorocyclohexane) | FC1[CH]CCCC1 + [H] | 4.345
diazomethyl: [N-]=[N+]=CC1CCCCC1 | [N-]=[N+]=CC1[CH]CCCC1 + [H] | 4.311
acetoxy: CC(=O)OC1CCCCC1 (acetoxycyclohexane) | CC(=O)OC1[CH]CCCC1 + [H] | 4.343
cyclopropyl: C1CCC(C2CC2)CC1 (cyclopropylcyclohexane) | [CH]1CCCCC1C1CC1 + [H] | 4.305
isopropyl: CC(C)C1CCCCC1 (isopropylcyclohexane) | CC(C)C1[CH]CCCC1 + [H] | 4.274
chloro: ClC1CCCCC1 (chlorocyclohexane) | ClC1[CH]CCCC1 + [H] | 4.266
methylperoxy: COOC1CCCCC1 | COOC1[CH]CCCC1 + [H] | 4.343
methoxy: COC1CCCCC1 (methoxycyclohexane) | COC1[CH]CCCC1 + [H] | 4.317

vinyl: C=CN1CCC(C(C)=O)CC1 | C=CN1CC[C](C(C)=O)CC1 + [H] | 3.861
chloro: CC(=O)C1CCN(Cl)CC1 | CC(=O)[C]1CCN(Cl)CC1 + [H] | 3.834
methoxy: CON1CCC(C(C)=O)CC1 | CON1CC[C](C(C)=O)CC1 + [H] | 3.865
acetyl: CC(=O)C1CCN(C(C)=O)CC1 | CC(=O)[C]1CCN(C(C)=O)CC1 + [H] | 3.850
hydroxy: CC(=O)C1CCN(O)CC1 | CC(=O)[C]1CCN(O)CC1 + [H] | 3.866
carboxy: CC(=O)C1CCN(C(=O)O)CC1 | CC(=O)[C]1CCN(C(=O)O)CC1 + [H] | 3.853
cyclopropyl: CC(=O)C1CCN(C2CC2)CC1 | CC(=O)[C]1CCN(C2CC2)CC1 + [H] | 3.854
acetamido: CC(=O)NN1CCC(C(C)=O)CC1 | CC(=O)NN1CC[C](C(C)=O)CC1 + [H] | 3.879
methylsulfonyl: CC(=O)C1CCN(S(C)(=O)=O)CC1 | CC(=O)[C]1CCN(S(C)(=O)=O)CC1 + [H] | 3.872
hydroxymethyl: CC(=O)C1CCN(CO)CC1 | CC(=O)[C]1CCN(CO)CC1 + [H] | 3.859
tert-butyl: CC(=O)C1CCN(C(C)(C)C)CC1 | CC(=O)[C]1CCN(C(C)(C)C)CC1 + [H] | 3.847
methyl: CC(=O)C1CCN(C)CC1 | CC(=O)[C]1CCN(C)CC1 + [H] | 3.852